## Conformers of CC(C)(C)NC(=S)Nc1ccc(C(F)(F)F)cc1, computed (gas phase, atoms numbered as in the SMILES, hydrogens last, from a machine-learned potential, ±0.1 kcal/mol)

conformer: shape | ΔE (kcal/mol)
- 1: C1-C2-N5-C6 63°; C2-N5-C6-S7 -1°; N5-C6-N8-C9 -5°; C6-N8-C9-C10 -47°; C11-C12-C13-F14 -154° | 0.00
- 2: C1-C2-N5-C6 63°; C2-N5-C6-S7 -2°; N5-C6-N8-C9 -6°; C6-N8-C9-C10 139°; C11-C12-C13-F14 -11° | 0.04
- 3: C1-C2-N5-C6 60°; C2-N5-C6-S7 4°; N5-C6-N8-C9 13°; C6-N8-C9-C10 -144°; C11-C12-C13-F14 -58° | 0.08
- 4: C1-C2-N5-C6 62°; C2-N5-C6-S7 -180°; N5-C6-N8-C9 -180°; C6-N8-C9-C10 2°; C11-C12-C13-F14 85° | 3.04